## Conformers of C#CCCC(=N)NC(C)=O, calculated (gas phase, atoms numbered as in the SMILES, hydrogens last, ±0.004 eV)

conformer: shape | relative energy (eV)
1: C2-C3-C4-C5 -75°; C3-C4-C5-N6 -118°; C4-C5-N7-C8 -179°; C5-N7-C8-C9 179°; hydrogen bond N6-H···O10 2.03 Å | 0.000
2: C2-C3-C4-C5 75°; C3-C4-C5-N6 117°; C4-C5-N7-C8 179°; C5-N7-C8-C9 -174°; hydrogen bond N6-H···O10 2.03 Å | 0.002
3: C2-C3-C4-C5 176°; C3-C4-C5-N6 -105°; C4-C5-N7-C8 9°; C5-N7-C8-C9 179° | 0.052
4: C2-C3-C4-C5 -68°; C3-C4-C5-N6 2°; C4-C5-N7-C8 0°; C5-N7-C8-C9 178° | 0.054
5: C2-C3-C4-C5 -180°; C3-C4-C5-N6 -1°; C4-C5-N7-C8 0°; C5-N7-C8-C9 -177° | 0.072